**Vibrations, calculated (gas phase, harmonic)**

**c1cc(S[C@@H]2CC[C@@H]3CC[C@@H]4CNCN[C@@H]4[C@@H]32)c2nncnc2c1, C18H23N5S**

Frequencies (harmonic, cm-1): 10, 31, 40, 58, 106, 129, 145, 153, 178, 188, 217, 218, 243, 248, 280, 326, 341, 375, 384, 395, 402, 440, 451, 468, 476, 538, 548, 554, 560, 570, 594, 624, 677, 678, 684, 736, 755, 764, 785, 796, 826, 830, 857, 864, 869, 884, 890, 904, 934, 938, 945, 969, 976, 986, 999, 1004, 1006, 1011, 1027, 1034, 1055, 1057, 1071, 1081, 1100, 1119, 1148, 1149, 1164, 1170, 1174, 1181, 1191, 1197, 1218, 1242, 1251, 1260, 1273, 1276, 1279, 1299, 1305, 1310, 1320, 1330, 1339, 1345, 1348, 1352, 1359, 1370, 1384, 1394, 1396, 1402, 1407, 1420, 1432, 1449, 1483, 1487, 1489, 1490, 1501, 1502, 1503, 1511, 1513, 1547, 1600, 1639, 2902, 2951, 3001, 3012, 3023, 3026, 3030, 3032, 3039, 3051, 3070, 3081, 3089, 3097, 3099, 3104, 3106, 3190, 3202, 3206, 3216, 3498, 3522
Zero-point energy: 10.870 eV
Entropy at 298.15 K (vibrations below 60 cm^-1 counted as 60): 589.4 J/(mol K)
Rotational constants (GHz): 0.462, 0.136, 0.119

**c1cc(S[C@@H]2CC[C@H]3CCCC[C@@H]3COC2)c2ccnnc2c1, C19H24N2OS**

Frequencies (harmonic, cm-1): 17, 27, 44, 80, 92, 116, 119, 149, 178, 200, 215, 237, 247, 268, 276, 323, 332, 346, 385, 392, 403, 426, 432, 444, 449, 479, 503, 522, 554, 557, 572, 579, 614, 671, 690, 740, 771, 775, 810, 827, 837, 843, 853, 867, 875, 875, 892, 920, 936, 943, 953, 975, 980, 999, 1003, 1008, 1014, 1040, 1045, 1066, 1070, 1075, 1096, 1109, 1114, 1130, 1140, 1150, 1154, 1174, 1180, 1198, 1211, 1230, 1232, 1256, 1268, 1272, 1283, 1288, 1307, 1310, 1316, 1320, 1336, 1345, 1353, 1371, 1374, 1381, 1390, 1392, 1394, 1402, 1406, 1416, 1421, 1424, 1472, 1487, 1490, 1494, 1495, 1501, 1502, 1508, 1510, 1516, 1584, 1614, 1647, 2982, 2984, 3002, 3008, 3011, 3017, 3019, 3022, 3023, 3033, 3040, 3062, 3064, 3066, 3070, 3075, 3078, 3081, 3106, 3184, 3199, 3200, 3215, 3216
Zero-point energy: 10.951 eV
Entropy at 298.15 K (vibrations below 60 cm^-1 counted as 60): 592.1 J/(mol K)
Rotational constants (GHz): 0.449, 0.139, 0.120

**c1cc(S[C@@H]2CC[C@H]3CCCC[C@H]3COC2)c2ccnnc2c1, C19H24N2OS**

Frequencies (harmonic, cm-1): 13, 34, 46, 67, 93, 110, 138, 170, 178, 196, 206, 235, 241, 266, 278, 302, 314, 359, 368, 394, 406, 433, 446, 468, 475, 478, 519, 524, 558, 561, 573, 602, 604, 669, 688, 696, 751, 775, 814, 827, 836, 842, 851, 855, 862, 866, 887, 917, 938, 944, 958, 983, 984, 998, 1003, 1009, 1011, 1043, 1044, 1053, 1068, 1069, 1092, 1108, 1113, 1130, 1143, 1162, 1173, 1179, 1180, 1198, 1222, 1232, 1240, 1252, 1266, 1279, 1287, 1294, 1307, 1311, 1320, 1331, 1338, 1344, 1368, 1374, 1381, 1385, 1387, 1392, 1395, 1408, 1419, 1423, 1424, 1431, 1471, 1478, 1489, 1492, 1494, 1496, 1498, 1509, 1516, 1528, 1584, 1615, 1648, 2988, 2995, 3012, 3018, 3019, 3020, 3024, 3029, 3033, 3036, 3056, 3059, 3063, 3068, 3073, 3076, 3079, 3084, 3086, 3189, 3193, 3201, 3211, 3216
Zero-point energy: 10.962 eV
Entropy at 298.15 K (vibrations below 60 cm^-1 counted as 60): 591.8 J/(mol K)
Rotational constants (GHz): 0.556, 0.130, 0.114

**c1cc(S[C@@H]2CNC[C@@H]3CCNCC[C@@H]32)c2nsnc2c1, C15H20N4S2**

Frequencies (harmonic, cm-1): 23, 35, 47, 76, 112, 142, 157, 168, 199, 206, 235, 269, 279, 290, 316, 321, 363, 385, 401, 426, 447, 453, 500, 518, 539, 542, 556, 560, 596, 603, 604, 734, 745, 766, 778, 790, 819, 836, 844, 845, 856, 874, 898, 921, 925, 957, 966, 970, 980, 990, 994, 1009, 1028, 1051, 1058, 1079, 1100, 1135, 1144, 1160, 1161, 1175, 1188, 1198, 1226, 1232, 1244, 1253, 1275, 1295, 1309, 1315, 1324, 1336, 1338, 1350, 1361, 1369, 1378, 1380, 1381, 1393, 1401, 1424, 1425, 1430, 1482, 1484, 1489, 1493, 1499, 1502, 1506, 1509, 1514, 1559, 1633, 2922, 2943, 2989, 3012, 3021, 3025, 3028, 3038, 3044, 3070, 3071, 3079, 3080, 3091, 3093, 3184, 3198, 3220, 3506, 3537
Zero-point energy: 9.336 eV
Entropy at 298.15 K (vibrations below 60 cm^-1 counted as 60): 561.8 J/(mol K)
Rotational constants (GHz): 0.412, 0.210, 0.178

**c1cc(S[C@@H]2CNC[C@@H]3CCNCC[C@H]32)c2nsnc2c1, C15H20N4S2**

Frequencies (harmonic, cm-1): 13, 29, 38, 74, 97, 137, 153, 160, 186, 198, 242, 256, 271, 280, 328, 366, 366, 387, 395, 424, 436, 454, 469, 504, 518, 535, 554, 558, 574, 594, 609, 716, 735, 765, 766, 796, 819, 828, 846, 853, 874, 886, 911, 922, 922, 926, 953, 970, 986, 991, 1010, 1027, 1049, 1058, 1066, 1088, 1109, 1128, 1151, 1161, 1164, 1182, 1191, 1195, 1218, 1228, 1240, 1257, 1280, 1293, 1296, 1297, 1314, 1330, 1340, 1345, 1357, 1374, 1382, 1382, 1388, 1394, 1406, 1412, 1428, 1428, 1477, 1479, 1491, 1498, 1500, 1508, 1511, 1513, 1513, 1560, 1634, 2920, 2940, 2968, 2993, 3014, 3021, 3028, 3034, 3046, 3070, 3074, 3075, 3076, 3085, 3086, 3188, 3200, 3221, 3537, 3541
Zero-point energy: 9.326 eV
Entropy at 298.15 K (vibrations below 60 cm^-1 counted as 60): 567.1 J/(mol K)
Rotational constants (GHz): 0.490, 0.154, 0.141

**c1cc(S[C@@H]2CNC[C@H]3CCNCC[C@H]32)c2nsnc2c1, C15H20N4S2**

Frequencies (harmonic, cm-1): 4, 29, 46, 90, 108, 139, 142, 185, 196, 200, 210, 234, 275, 292, 306, 355, 373, 378, 409, 421, 450, 481, 488, 504, 531, 535, 558, 591, 607, 619, 651, 716, 734, 747, 765, 771, 819, 843, 845, 853, 873, 893, 903, 922, 923, 927, 942, 978, 983, 990, 993, 1009, 1032, 1051, 1059, 1088, 1098, 1106, 1138, 1160, 1165, 1170, 1198, 1210, 1225, 1231, 1248, 1261, 1272, 1286, 1296, 1302, 1314, 1323, 1339, 1341, 1364, 1369, 1380, 1384, 1391, 1400, 1411, 1422, 1426, 1432, 1476, 1483, 1489, 1497, 1506, 1510, 1513, 1516, 1524, 1560, 1633, 2938, 2945, 2956, 2977, 3015, 3032, 3037, 3043, 3045, 3069, 3072, 3075, 3082, 3088, 3094, 3186, 3199, 3221, 3542, 3562
Zero-point energy: 9.337 eV
Entropy at 298.15 K (vibrations below 60 cm^-1 counted as 60): 562.9 J/(mol K)
Rotational constants (GHz): 0.413, 0.186, 0.175